Computed bonds broken and formed (gas phase, 298.15 K, bond dissociation enthalpies in kJ/mol, from a machine-learned potential, ±2 kJ/mol):

CS(=O)(=O)c1coc(C(=O)O)n1 + O (water) -> OO (hydrogen peroxide) + CS(=O)(=O)c1coc(C=O)n1
Broken: O-C in CS(=O)(=O)c1coc(C(=O)O)n1 459, O-H in O (water) 496
Formed: O-O in OO (hydrogen peroxide) 210, C-H in CS(=O)(=O)c1coc(C=O)n1 392
ΔH = 955 - 602 = 353 kJ/mol